## Computed isomers of C7H8O2S (gas phase, 298.15 K, from a machine-learned potential, ±0.8 kJ/mol)

isomer: enthalpy above the lowest of these (kJ/mol)
C#C[C@@H]1C[C@@H](SC)OC1=O: 0
C#C[C@@H]1C[C@H](SC)OC1=O: 4